Calculated bond dissociation enthalpy by substituent (gas phase, 298.15 K, ±0.02 eV)

{"substituent": "dimethylamino", "molecule": "CN(C)CNC(=O)OCCN", "product": "CN(C)CN[C]=O + NCC[O]", "bond_dissociation_enthalpy_ev": 4.290}
{"substituent": "amino", "molecule": "NCCOC(=O)NCN", "product": "NCC[O] + NCN[C]=O", "bond_dissociation_enthalpy_ev": 4.302}
{"substituent": "trifluoromethyl", "molecule": "NCCOC(=O)NCC(F)(F)F", "product": "NCC[O] + O=[C]NCC(F)(F)F", "bond_dissociation_enthalpy_ev": 4.359}
{"substituent": "hydroxy", "molecule": "NCCOC(=O)NCO", "product": "NCC[O] + O=[C]NCO", "bond_dissociation_enthalpy_ev": 4.365}
{"substituent": "methylsulfonyl", "molecule": "CS(=O)(=O)CNC(=O)OCCN", "product": "CS(=O)(=O)CN[C]=O + NCC[O]", "bond_dissociation_enthalpy_ev": 4.371}